Bond strengths, computed (isolated molecules, 298.15 K, some bonds left out, machine-learned potential, ±0.5 kcal/mol)

O=C(Cl)c1noc(Br)n1

bond: radicals formed; bond dissociation enthalpy (kcal/mol)
C-Cl: O=[C]c1noc(Br)n1 + [Cl] (chlorine atom); 82.9
C-C: O=[C]Cl + Brc1n[c]no1; 97.9
C-Br: O=C(Cl)c1n[c]on1 + [Br] (bromine atom); 84.3

O=C(Cn1cc(CO)c2cnncc21)c1ccccc1Br

C-C: O=[C]c1ccccc1Br + [CH2]n1cc(CO)c2cnncc21; 75.5
C-N: [CH2]C(=O)c1ccccc1Br + OCC1=C[N]c2cnncc21; 75.0
C-C: O=C(Cn1c[c]c2cnncc21)c1ccccc1Br + [CH2]O; 107.2
C-O: [CH2]c1cn(CC(=O)c2ccccc2Br)c2cnncc12 + [OH] (hydroxyl radical); 81.5
C-C: O=[C]Cn1cc(CO)c2cnncc21 + Brc1[c]cccc1; 98.3
C-Br: O=C(Cn1cc(CO)c2cnncc21)c1[c]cccc1 + [Br] (bromine atom); 78.6
C-H: O=C([CH]n1cc(CO)c2cnncc21)c1ccccc1Br + [H] (hydrogen atom); 86.6
C-H: O=C(Cn1[c]c(CO)c2cnncc21)c1ccccc1Br + [H] (hydrogen atom); 119.3
C-H: O=C(Cn1cc([CH]O)c2cnncc21)c1ccccc1Br + [H] (hydrogen atom); 85.4
O-H: [O]Cc1cn(CC(=O)c2ccccc2Br)c2cnncc12 + [H] (hydrogen atom); 106.2
C-H: O=C(Cn1cc(CO)c2[c]nncc21)c1ccccc1Br + [H] (hydrogen atom); 107.8
C-H: O=C(Cn1cc(CO)c2cnn[c]c21)c1ccccc1Br + [H] (hydrogen atom); 106.8
C-H: O=C(Cn1cc(CO)c2cnncc21)c1[c]cccc1Br + [H] (hydrogen atom); 113.9
C-H: O=C(Cn1cc(CO)c2cnncc21)c1c[c]ccc1Br + [H] (hydrogen atom); 114.0
C-H: O=C(Cn1cc(CO)c2cnncc21)c1cc[c]cc1Br + [H] (hydrogen atom); 113.3
C-H: O=C(Cn1cc(CO)c2cnncc21)c1ccc[c]c1Br + [H] (hydrogen atom); 114.1

O=C(F)C1CCCNC1

C-F: O=[C]C1CCCNC1 + [F] (fluorine atom); 121.3
C-C: O=[C]F + [CH]1CCCNC1; 96.7
C-H: O=C(F)[C]1CCCNC1 + [H] (hydrogen atom); 91.4
C-H: O=C(F)C1[CH]CCNC1 + [H] (hydrogen atom); 99.2
C-H: O=C(F)C1C[CH]CNC1 + [H] (hydrogen atom); 99.8
C-H: O=C(F)C1CC[CH]NC1 + [H] (hydrogen atom); 92.0
N-H: O=C(F)C1CCC[N]C1 + [H] (hydrogen atom); 95.9